Interaction energies of [SiH3][C@@H]1C=COC1 and hydrogen bromide (Br), O···Br (calculated, isolated molecules, molecules kept rigid in the shapes that they have in contact, zero with the same shapes far apart, from a machine-learned potential, ±0.004 eV):

distance (Å): energy (eV)
2.90: -0.094
3.10: -0.216
3.30: -0.243
3.50: -0.228
3.70: -0.198
4.00: -0.149
4.30: -0.109
4.80: -0.064
5.30: -0.040
6.30: -0.017
7.30: -0.009
9.30: -0.003